# Calculated bond dissociation enthalpy by substituent (gas phase, 298.15 K, ±2 kJ/mol)

substituent	molecule	product	bond dissociation enthalpy (kJ/mol)
aminomethyl	CN(C)CNc1cccc(CN)c1	CN(C)CNc1c[c]cc(CN)c1 + [H]	468.6
methylthio	CSc1cccc(NCN(C)C)c1	CSc1c[c]cc(NCN(C)C)c1 + [H]	468.7
methyl	Cc1cccc(NCN(C)C)c1	Cc1c[c]cc(NCN(C)C)c1 + [H]	469.1
isopropyl	CC(C)c1cccc(NCN(C)C)c1	CC(C)c1c[c]cc(NCN(C)C)c1 + [H]	469.3
phenyl	CN(C)CNc1cccc(-c2ccccc2)c1	CN(C)CNc1c[c]cc(-c2ccccc2)c1 + [H]	469.5
hydroxymethyl	CN(C)CNc1cccc(CO)c1	CN(C)CNc1c[c]cc(CO)c1 + [H]	469.5
cyclopropyl	CN(C)CNc1cccc(C2CC2)c1	CN(C)CNc1c[c]cc(C2CC2)c1 + [H]	469.6
mercapto	CN(C)CNc1cccc(S)c1	CN(C)CNc1c[c]cc(S)c1 + [H]	469.8
methoxy	COc1cccc(NCN(C)C)c1	COc1c[c]cc(NCN(C)C)c1 + [H]	470.0
carbamoyl	CN(C)CNc1cccc(C(N)=O)c1	CN(C)CNc1c[c]cc(C(N)=O)c1 + [H]	470.4
acetyl	CC(=O)c1cccc(NCN(C)C)c1	CC(=O)c1c[c]cc(NCN(C)C)c1 + [H]	470.4
hydroxy	CN(C)CNc1cccc(O)c1	CN(C)CNc1c[c]cc(O)c1 + [H]	470.5
methoxycarbonyl	COC(=O)c1cccc(NCN(C)C)c1	COC(=O)c1c[c]cc(NCN(C)C)c1 + [H]	470.7
chloro	CN(C)CNc1cccc(Cl)c1	CN(C)CNc1c[c]cc(Cl)c1 + [H]	471.0
formyl	CN(C)CNc1cccc(C=O)c1	CN(C)CNc1c[c]cc(C=O)c1 + [H]	471.0
carboxy	CN(C)CNc1cccc(C(=O)O)c1	CN(C)CNc1c[c]cc(C(=O)O)c1 + [H]	471.1
fluoro	CN(C)CNc1cccc(F)c1	CN(C)CNc1c[c]cc(F)c1 + [H]	471.6
methylsulfonyl	CN(C)CNc1cccc(S(C)(=O)=O)c1	CN(C)CNc1c[c]cc(S(C)(=O)=O)c1 + [H]	471.9
trifluoromethyl	CN(C)CNc1cccc(C(F)(F)F)c1	CN(C)CNc1c[c]cc(C(F)(F)F)c1 + [H]	472.0
cyano	CN(C)CNc1cccc(C#N)c1	CN(C)CNc1c[c]cc(C#N)c1 + [H]	473.0